Enthalpies of isomers (calculated, gas phase, 298.15 K)

C5H11NOS (±0.18 kcal/mol)

isomer: ΔH relative to the lowest isomer listed (kcal/mol)
NC[C@@H]1C[C@H](S)CO1: 0.4
NC[C@@H]1C[C@@H](S)CO1: 0.0

C10H12O2Si (±0.6 kcal/mol)

O=C[C@@H]([SiH3])/C=C\Oc1ccccc1: 34.1
O=C(/C=C\[SiH3])COc1ccccc1: 33.0
O=C(/C=C/[C@@H](O)[SiH3])c1ccccc1: 26.8
O=C([SiH3])CC(=O)Cc1ccccc1: 18.8
COC(=O)c1cccc(/C=C/[SiH3])c1: 11.0
O=C(O)C/C=C/c1cccc([SiH3])c1: 3.8
O=C1OC[C@@H]([SiH3])[C@@H]1c1ccccc1: 2.0
O=C1OC[C@@H](c2ccccc2)[C@@H]1[SiH3]: 0.0